Reaction enthalpies from bond strengths (computed, isolated molecules, 298.15 K, bond dissociation enthalpies in kcal/mol, machine-learned potential, ±0.6 kcal/mol)

CC(=O)Oc1ccnc(C(C)(C)C)n1 + Cl -> CC(=O)Oc1nc(C(C)(C)C)ncc1Cl + [H][H]; broken C-H in CC(=O)Oc1ccnc(C(C)(C)C)n1 114.8, Cl-H in Cl 103.0; formed C-Cl in CC(=O)Oc1nc(C(C)(C)C)ncc1Cl 96.3, H-H in [H][H] 104.1; ΔH 217.8 - 200.4 = 17.4 kcal/mol

BrCc1ccccc1 + Cl -> Clc1ccc(CBr)cc1 + [H][H]; broken C-H in BrCc1ccccc1 113.0, Cl-H in Cl 103.0; formed C-Cl in Clc1ccc(CBr)cc1 97.0, H-H in [H][H] 104.1; ΔH 216.0 - 201.1 = 14.9 kcal/mol

CN(C)c1cccc(C(=O)NCC(N)=O)c1 + N -> NNCC(N)=O + CN(C)c1cccc(C=O)c1; broken N-C in CN(C)c1cccc(C(=O)NCC(N)=O)c1 96.1, N-H in N 107.2; formed N-N in NNCC(N)=O 64.3, C-H in CN(C)c1cccc(C=O)c1 91.1; ΔH 203.3 - 155.4 = 47.9 kcal/mol

O=C(OCS)c1ccccc1 + C -> CC(=O)OCS + c1ccccc1; broken C-C in O=C(OCS)c1ccccc1 108.5, C-H in C 104.7; formed C-C in CC(=O)OCS 95.3, C-H in c1ccccc1 112.6; ΔH 213.2 - 207.9 = 5.3 kcal/mol